**Computed deprotonation enthalpies (gas phase, 298.15 K, ±0.02 eV)**

O=CC1CCC(=O)C(CO)C1

| ion formed | atom | deprotonation enthalpy (eV) |
| --- | --- | --- |
| O=C[C-]1CCC(=O)C(CO)C1 | C | 14.979 |
| O=CC1C[CH-]C(=O)C(CO)C1 | C | 15.207 |
| O=CC1CCC(=O)[C-](CO)C1 | C | 15.255 |
| O=CC1CCC(=O)C(C[O-])C1 | O | 15.591 |

CS(=O)C1CC2CCCC1C2

| ion formed | atom | deprotonation enthalpy (eV) |
| --- | --- | --- |
| [CH2-]S(=O)C1CC2CCCC1C2 | C | 16.279 |
| CS(=O)[C-]1CC2CCCC1C2 | C | 16.349 |

1-propargylnaphthalene, C#CCc1cccc2ccccc12

| ion formed | atom | deprotonation enthalpy (eV) |
| --- | --- | --- |
| [C-]#CCc1cccc2ccccc12 | C | 16.242 |

CC(C)COc1cccc(CO)c1

| ion formed | atom | deprotonation enthalpy (eV) |
| --- | --- | --- |
| CC(C)COc1cccc(C[O-])c1 | O | 15.948 |

CC(C)c1cc[nH]n1

| ion formed | atom | deprotonation enthalpy (eV) |
| --- | --- | --- |
| CC(C)c1cc[n-]n1 | N | 15.360 |

COC(=O)c1cccc(CN)n1

| ion formed | atom | deprotonation enthalpy (eV) |
| --- | --- | --- |
| COC(=O)c1cccc(C[NH-])n1 | N | 16.725 |